# Computed proton affinities (gas phase, 298.15 K, machine-learned potential, ±0.6 kcal/mol)

## O=C(NCc1ccccc1)c1cccc(O)c1

| ion formed | atom | proton affinity (kcal/mol) |
| --- | --- | --- |
| Oc1cccc(C(=[OH+])NCc2ccccc2)c1 | O | 220.2 |
| O=C(NCc1ccccc1)c1cccc([OH2+])c1 | O | 182.0 |

## O=C(O)CNC(=O)c1cccc(Br)c1

| ion formed | atom | proton affinity (kcal/mol) |
| --- | --- | --- |
| O=C(O)CNC(=[OH+])c1cccc(Br)c1 | O | 213.1 |

## O=C(O)CNC(=O)c1cccc(C(=O)O)c1

| ion formed | atom | proton affinity (kcal/mol) |
| --- | --- | --- |
| O=C(O)CNC(=[OH+])c1cccc(C(=O)O)c1 | O | 213.9 |
| O=C(O)CNC(=O)c1cccc(C(O)=[OH+])c1 | O | 199.4 |

## O=C(O)CNC(=O)c1cccc(CO)c1

| ion formed | atom | proton affinity (kcal/mol) |
| --- | --- | --- |
| O=C(O)CNC(=[OH+])c1cccc(CO)c1 | O | 219.1 |
| O=C(O)CNC(=O)c1cccc(C[OH2+])c1 | O | 191.2 |